Tautomeric equilibria, computed (isolated molecules, 298.15 K, ±1.4 kJ/mol):

tautomer A	tautomer B	ΔH (A to B) (kJ/mol)	ΔG (A to B) (kJ/mol)
COCC(=O)OO	COC=C(O)OO	96.4	92.7
CP(C)CC(=O)OO	CP(C)C=C(O)OO	104.2	100.5
CS(=O)CC(=O)OO	CS(=O)C=C(O)OO	75.0	71.6
CSCC(=O)OO	CSC=C(O)OO	110.1	105.7
N#CCC(=O)OO	N#CC=C(O)OO	77.0	75.7
N#CCCC(=O)OO	N#CCC=C(O)OO	107.4	106.2
N#Cc1ccc(CC(=O)OO)cc1	N#Cc1ccc(C=C(O)OO)cc1	97.2	95.3
NCC(=O)OO	N=CC(O)OO	78.0	80.4
NCC(=O)OO	NC=C(O)OO	98.3	98.1